**Conformers (computed, gas phase, atoms numbered as in the SMILES, hydrogens last, ±0.4 kJ/mol)**

N[C@]12C[C@H](CBr)[C@@H]([C@H](O)c3ccccc3)CO[C@@H]1CCS2:

| conformer | shape | energy above the lowest (kJ/mol) |
| --- | --- | --- |
| 1 | H22-N1-C2-C3 -55°; C3-C4-C5-Br6 -64°; C4-C7-C8-O9 68°; C7-C8-O9-H31 53°; C7-C8-C10-C11 -71°; hydrogen bond O9-H···O17 2.01 Å | 0.00 |
| 2 | H22-N1-C2-C3 -64°; C3-C4-C5-Br6 55°; C4-C7-C8-O9 67°; C7-C8-O9-H31 -180°; C7-C8-C10-C11 -81° | 3.60 |
| 3 | H22-N1-C2-C3 -56°; C3-C4-C5-Br6 64°; C4-C7-C8-O9 67°; C7-C8-O9-H31 -178°; C7-C8-C10-C11 -82° | 9.12 |
| 4 | H22-N1-C2-C3 107°; C3-C4-C5-Br6 72°; C4-C7-C8-O9 -167°; C7-C8-O9-H31 56°; C7-C8-C10-C11 -91° | 9.32 |
| 5 | H22-N1-C2-C3 -66°; C3-C4-C5-Br6 163°; C4-C7-C8-O9 74°; C7-C8-O9-H31 174°; C7-C8-C10-C11 -73° | 13.20 |

N[C@]12C[C@@H](CBr)[C@H]([C@H](O)c3ccccc3)CO[C@@H]1CCS2:

| conformer | shape | energy above the lowest (kJ/mol) |
| --- | --- | --- |
| 1 | H22-N1-C2-C3 -57°; C3-C4-C5-Br6 -63°; C4-C7-C8-O9 -67°; C7-C8-O9-H31 14°; C7-C8-C10-C11 -75°; hydrogen bond O9-H···N1 1.93 Å | 0.00 |
| 2 | H22-N1-C2-C3 -177°; C3-C4-C5-Br6 68°; C4-C7-C8-O9 174°; C7-C8-O9-H31 180°; C7-C8-C10-C11 -110° | 1.83 |
| 3 | H22-N1-C2-C3 -58°; C3-C4-C5-Br6 -62°; C4-C7-C8-O9 175°; C7-C8-O9-H31 180°; C7-C8-C10-C11 -107° | 5.19 |
| 4 | H22-N1-C2-C3 -55°; C3-C4-C5-Br6 67°; C4-C7-C8-O9 -178°; C7-C8-O9-H31 75°; C7-C8-C10-C11 -106° | 10.54 |
| 5 | H22-N1-C2-C3 -149°; C3-C4-C5-Br6 63°; C4-C7-C8-O9 -64°; C7-C8-O9-H31 57°; C7-C8-C10-C11 110°; hydrogen bond N1-H···O17 2.22 Å | 14.38 |